Electron affinities of radicals, computed (gas phase, 298.15 K, from a machine-learned potential, ±0.02 eV):

{"radical": "[O]CCc1cccc(C2CC2)c1", "anion": "[O-]CCc1cccc(C2CC2)c1", "electron_affinity_ev": 2.044}
{"radical": "[O]CCc1cccc(C(F)(F)F)c1", "anion": "[O-]CCc1cccc(C(F)(F)F)c1", "electron_affinity_ev": 2.349}
{"radical": "O=[N+]([O-])c1cccc([S])c1", "anion": "O=[N+]([O-])c1cccc([S-])c1", "electron_affinity_ev": 2.941}